Proton affinities of [SiH3][SiH2]CS, calculated (gas phase, 298.15 K, from a machine-learned potential, ±1.6 kJ/mol):

ion formed	atom	proton affinity (kJ/mol)
[SiH3][SiH2]C[SH2+]	S	796